Reaction thermochemistry, calculated (gas phase, 298.15 K, ±3 kJ/mol):

reaction	reaction enthalpy (kJ/mol)	Gibbs energy of reaction (kJ/mol)
COC(=O)C=CO[Si](C)(C)C + water, O -> COC(=O)CC(O)O[Si](C)(C)C	-62.9	-10.7
COC(=O)C=CO[Si](C)(C)C + hydrogen chloride, Cl -> COC(=O)CC(Cl)O[Si](C)(C)C	-53.7	-6.9
COCC=CO[Si](C)(C)C + water, O -> COCCC(O)O[Si](C)(C)C	-71.2	-20.8
COCC=CO[Si](C)(C)C + methane, C -> C=CO[Si](C)(C)C + CCOC	14.3	3.8
CP(C)C=CO[Si](C)(C)C + hydrogen bromide, Br -> CP(C)CC(Br)O[Si](C)(C)C	-65.5	-16.4
CP(C)C=CO[Si](C)(C)C + hydrogen chloride, Cl -> CP(C)C(Cl)CO[Si](C)(C)C	-40.5	6.8
CS(=O)C=CO[Si](C)(C)C + water, O -> CS(=O)CC(O)O[Si](C)(C)C	-79.8	-27.9
CS(=O)C=CO[Si](C)(C)C + 1,3-butadiene, C=CC=C -> CS(=O)C1CC=CCC1O[Si](C)(C)C	-170.5	-105.9
CSC=CO[Si](C)(C)C + hydrogen bromide, Br -> CSCC(Br)O[Si](C)(C)C	-75.5	-27.0
CSC=CO[Si](C)(C)C + chlorine, ClCl -> C[Si](C)(C)OC=CSCCl + hydrogen chloride, Cl	-117.3	-112.2
C[Si](C)(C)OC=CC#N + water, O -> C[Si](C)(C)OC(O)CC#N	-57.3	-6.2
C[Si](C)(C)OC=CC#N + bromine, BrBr -> C[Si](C)(C)OC(Br)C(Br)C#N	-80.0	-28.7